Calculated bond dissociation enthalpies of NC(Cc1ccccc1)C(=O)NCCO (isolated molecules, 298.15 K, ±0.6 kcal/mol)

| bond | radicals formed | bond dissociation enthalpy (kcal/mol) |
| --- | --- | --- |
| C-N | [NH2] + O=C([CH]Cc1ccccc1)NCCO | 84.0 |
| C-C | N[CH]C(=O)NCCO + [CH2]c1ccccc1 | 67.5 |
| C-C | [CH2]C(N)C(=O)NCCO + [c]1ccccc1 | 104.7 |
| C-C | N[CH]Cc1ccccc1 + O=[C]NCCO | 84.9 |
| C-N | NC([C]=O)Cc1ccccc1 + [NH]CCO | 99.4 |
| C-N | [NH]C(=O)C(N)Cc1ccccc1 + [CH2]CO | 101.7 |
| C-C | [CH2]NC(=O)C(N)Cc1ccccc1 + [CH2]O | 81.8 |
| C-O | [CH2]CNC(=O)C(N)Cc1ccccc1 + [OH] | 96.6 |
| N-H | [NH]C(Cc1ccccc1)C(=O)NCCO + [H] | 100.1 |
| C-H | N[C](Cc1ccccc1)C(=O)NCCO + [H] | 85.7 |
| C-H | NC([CH]c1ccccc1)C(=O)NCCO + [H] | 92.3 |
| C-H | NC(Cc1[c]cccc1)C(=O)NCCO + [H] | 112.5 |
| C-H | NC(Cc1c[c]ccc1)C(=O)NCCO + [H] | 112.7 |
| C-H | NC(Cc1cc[c]cc1)C(=O)NCCO + [H] | 113.0 |
| N-H | NC(Cc1ccccc1)C(=O)[N]CCO + [H] | 110.3 |
| C-H | NC(Cc1ccccc1)C(=O)N[CH]CO + [H] | 93.4 |
| C-H | NC(Cc1ccccc1)C(=O)NC[CH]O + [H] | 92.8 |
| O-H | NC(Cc1ccccc1)C(=O)NCC[O] + [H] | 109.0 |